Calculated conformers of CC(=O)Cc1cccc(/C=C/C(=O)O)c1 (gas phase, atoms numbered as in the SMILES, hydrogens last, ±0.4 kJ/mol)

| conformer | shape | energy above the lowest (kJ/mol) |
| --- | --- | --- |
| 1 | C1-C2-C4-C5 -78°; C2-C4-C5-C6 -66°; C8-C9-C10-C11 2°; C10-C11-C12-O13 0°; C11-C12-O14-H26 -180° | 0.0 |
| 2 | C1-C2-C4-C5 76°; C2-C4-C5-C6 66°; C8-C9-C10-C11 -176°; C10-C11-C12-O13 1°; C11-C12-O14-H26 -180° | 0.0 |
| 3 | C1-C2-C4-C5 79°; C2-C4-C5-C6 -113°; C8-C9-C10-C11 175°; C10-C11-C12-O13 0°; C11-C12-O14-H26 180° | 0.1 |
| 4 | C1-C2-C4-C5 78°; C2-C4-C5-C6 -117°; C8-C9-C10-C11 -178°; C10-C11-C12-O13 1°; C11-C12-O14-H26 -180° | 0.1 |
| 5 | C1-C2-C4-C5 74°; C2-C4-C5-C6 -111°; C8-C9-C10-C11 -2°; C10-C11-C12-O13 0°; C11-C12-O14-H26 -180° | 0.9 |